Computed heats of reaction (gas phase, 298.15 K, from a machine-learned potential, ±0.6 kcal/mol)

reaction	type	heat of reaction (kcal/mol)	ΔG (kcal/mol)	log10 K
CC(=O)CCCC(C)C + ClCl -> CC(=O)C(Cl)CCC(C)C + Cl	chlorination of a saturated carbon	-28.7	-27.4	20.1
CC(=O)CCCC(C)C + [H][H] -> CC(C)CCCC(C)O	hydrogenation of the C=O bond	-12.7	-3.5	2.5
CC(=O)CCCC(C)C + C -> CC(C)C + CCCC(C)=O	exchange of groups with methane	2.3	0.8	-0.6
CC(=O)CCCC(C)C + O -> CC(C)CCCC(C)(O)O	hydration of the carbonyl group	-4.8	7.2	-5.3
CC(=O)CCCC(C)C + CN -> CN=C(C)CCCC(C)C + O	imine formation with methylamine	0.3	2.0	-1.5
CC(=O)CCCC(C)C + CO -> COC(C)(O)CCCC(C)C	addition of methanol to the carbonyl group	-8.0	5.7	-4.2
CC(=O)CCCC(C)C + NO -> CC(CCCC(C)C)=NO + O	oxime formation	-10.6	-8.6	6.3
CC(=O)CCCC(C)C + ClCl -> CC(C)CCCC(=O)CCl + Cl	chlorination of a saturated carbon	-25.1	-24.2	17.7